## Bond strengths, computed (gas phase, 298.15 K, ±0.5 kcal/mol)

### OCN1CCN(S)CC1

bond: radicals formed | bond dissociation enthalpy (kcal/mol)
- N-S: OCN1CC[N]CC1 + [SH] | 63.5
- S-H: OCN1CCN([S])CC1 + [H] | 70.9
- C-N: [CH2]O + SN1CC[N]CC1 | 82.9
- C-O: [OH] + [CH2]N1CCN(S)CC1 | 90.8
- C-H: OCN1[CH]CN(S)CC1 + [H] | 93.4
- C-H: O[CH]N1CCN(S)CC1 + [H] | 94.1
- C-H: OCN1C[CH]N(S)CC1 + [H] | 94.9
- O-H: [O]CN1CCN(S)CC1 + [H] | 105.1

### C#Cc1nc2ccc(C3CC3)cc2[nH]1

- N-H: C#CC1=Nc2ccc(C3CC3)cc2[N]1 + [H] | 96.6
- C-H: C#Cc1nc2ccc([C]3CC3)cc2[nH]1 + [H] | 96.7
- C-H: C#Cc1nc2ccc(C3[CH]C3)cc2[nH]1 + [H] | 108.1
- C-H: C#Cc1nc2c[c]c(C3CC3)cc2[nH]1 + [H] | 112.4
- C-C: C#Cc1nc2cc[c]cc2[nH]1 + [CH]1CC1 | 112.8
- C-H: C#Cc1nc2ccc(C3CC3)[c]c2[nH]1 + [H] | 113.4
- C-H: C#Cc1nc2[c]cc(C3CC3)cc2[nH]1 + [H] | 114.5
- C-H: [C]#Cc1nc2ccc(C3CC3)cc2[nH]1 + [H] | 127.9
- C-C: [C]#C + [c]1nc2ccc(C3CC3)cc2[nH]1 | 141.9

### CSCOCC1CC1

- C-S: C[S] + [CH2]OCC1CC1 | 71.1
- C-S: [CH3] + [S]COCC1CC1 | 73.9
- C-O: [CH2]SC + [O]CC1CC1 | 78.7
- C-O: CSC[O] + [CH2]C1CC1 | 82.2
- C-H: CS[CH]OCC1CC1 + [H] | 93.5
- C-H: CSCO[CH]C1CC1 + [H] | 93.9
- C-H: [CH2]SCOCC1CC1 + [H] | 94.5
- C-C: [CH2]OCSC + [CH]1CC1 | 96.3
- C-H: CSCOC[C]1CC1 + [H] | 107.3
- C-H: CSCOCC1[CH]C1 + [H] | 109.3

### CCc1nc2ccc(S)cc2[nH]1

- C-C: [CH3] + [CH2]c1nc2ccc(S)cc2[nH]1 | 77.6
- S-H: CCc1nc2ccc([S])cc2[nH]1 + [H] | 77.7
- C-H: C[CH]c1nc2ccc(S)cc2[nH]1 + [H] | 86.4
- C-S: CCc1nc2cc[c]cc2[nH]1 + [SH] | 87.4
- N-H: CCC1=Nc2ccc(S)cc2[N]1 + [H] | 94.2
- C-H: [CH2]Cc1nc2ccc(S)cc2[nH]1 + [H] | 101.2
- C-C: [CH2]C + Sc1ccc2n[c][nH]c2c1 | 108.6
- C-H: CCc1nc2c[c]c(S)cc2[nH]1 + [H] | 113.2
- C-H: CCc1nc2ccc(S)[c]c2[nH]1 + [H] | 113.5
- C-H: CCc1nc2[c]cc(S)cc2[nH]1 + [H] | 114.4